# Geometry and vibrations of N[C@@H]1CC[C@H]([C@@H]2CO2)C1, C7H13NO, computed (isolated molecules, Å, at the energy minimum)

Harmonic vibrations (cm^-1): 21, 74, 150, 216, 231, 304, 330, 354, 460, 486, 558, 652, 776, 834, 859, 874, 900, 912, 939, 974, 986, 1024, 1039, 1071, 1101, 1113, 1136, 1157, 1176, 1211, 1235, 1242, 1260, 1286, 1289, 1306, 1323, 1338, 1344, 1400, 1411, 1462, 1493, 1500, 1515, 1535, 1659, 2954, 3031, 3042, 3054, 3066, 3093, 3096, 3106, 3110, 3112, 3204, 3495, 3579
Zero-point energy: 123.6 kcal/mol
Entropy at 298.15 K (vibrations below 60 cm^-1 counted as 60): 389.0 J/(mol K)
Rotational constants (GHz): 3.965, 0.911, 0.799

22
N[C@@H]1CC[C@H]([C@@H]2CO2)C1
C -0.2649 -0.7071 0.3975
H -0.8480 -1.4383 3.0278
N 1.9825 1.8160 -1.1790
C 1.3480 0.5231 -0.9548
H 2.3067 1.8862 -2.1352
H 0.1143 -1.6554 0.7801
C 0.8178 0.3888 0.4686
H 0.2860 0.1712 -2.8440
H 2.0197 -0.3228 -1.1601
C 0.0856 0.3398 -1.7860
H 1.5942 0.1644 1.1997
H -0.2080 -1.7806 -1.4940
C -1.4609 -0.3425 1.2243
H 0.3706 1.3485 0.7424
H -1.6838 -0.8616 -1.2793
C -0.6082 -0.8428 -1.1093
O -2.3659 -1.4029 1.5395
C -1.6151 -0.8030 2.6016
H -2.2017 -0.2269 3.3051
H -0.5107 1.2507 -1.6958
H 2.8009 1.9132 -0.5917
H -1.9592 0.5820 0.9426